## Computed reaction thermochemistry (isolated molecules, 298.15 K, ±3 kJ/mol)

reaction,type,reaction enthalpy (kJ/mol),Gibbs energy of reaction (kJ/mol),log10 K
CS(=O)C(Cl)CC[N+](=O)[O-] + O (water) = CS(=O)C(O)CC[N+](=O)[O-] + Cl (hydrogen chloride),exchange of chlorine for hydroxyl,-1.4,2.8,-0.5
CS(=O)C(Cl)CC[N+](=O)[O-] + C (methane) = CC(Cl)S(C)=O + CC[N+](=O)[O-],exchange of groups with methane,3.7,-7.6,1.3
CS(=O)C(Cl)CC[N+](=O)[O-] + 3 [H][H] (hydrogen) = CS(=O)C(Cl)CCN + 2 O (water),reduction of the nitro group with hydrogen,-440.8,-427.7,74.9
CS(=O)C(Cl)CC[N+](=O)[O-] = CS(=O)C=CC[N+](=O)[O-] + Cl (hydrogen chloride),loss of hydrogen chloride,63.6,17.9,-3.1
CS(=O)C(Cl)CC[N+](=O)[O-] + ClCl (chlorine) = O=[N+]([O-])CCC(Cl)S(=O)CCl + Cl (hydrogen chloride),chlorination of a saturated carbon,-101.3,-96.9,17.0
CS(=O)C(Cl)CC[N+](=O)[O-] + ClCl (chlorine) = CS(=O)C(Cl)C(Cl)C[N+](=O)[O-] + Cl (hydrogen chloride),chlorination of a saturated carbon,-106.5,-103.3,18.1
CS(=O)C(Cl)CC[N+](=O)[O-] + C (methane) = CCC(Cl)S(C)=O + C[N+](=O)[O-] (nitromethane),exchange of groups with methane,11.2,-1.5,0.3